Conformers of c1ncc(N[C@@H]2CCc3csnc32)nn1 (calculated, isolated molecules, atoms numbered as in the SMILES, hydrogens last, machine-learned potential, ±0.1 kcal/mol)

conformer: shape | energy above the lowest (kcal/mol)
1: C3-C4-N5-C6 -168°; C4-N5-C6-C7 -81° | 0.00
2: C3-C4-N5-C6 -168°; C4-N5-C6-C7 -80° | 1.23
3: C3-C4-N5-C6 165°; C4-N5-C6-C7 67° | 1.86
4: C3-C4-N5-C6 -27°; C4-N5-C6-C7 -156° | 2.68